Relaxed molecules: calculated positions (Å); atoms in the order of the SMILES, hydrogens last

atom x y z
C1 -3.182 2.493 1.458
C2 -1.974 2.988 0.991
C3 -1.136 2.207 0.192
C4 -1.524 0.912 -0.141
O5 -0.806 0.063 -0.925
C6 0.463 0.497 -1.421
C7 0.905 -0.567 -2.409
C8 1.324 -1.730 -1.508
C9 1.923 -1.067 -0.244
C10 1.402 -1.710 1.007
C11 2.141 -2.768 1.690
O12 2.126 -1.433 2.207
C13 1.529 0.426 -0.331
C14 -2.738 0.407 0.329
C15 -3.559 1.193 1.121
H16 -3.821 3.105 2.075
H17 -1.665 3.991 1.247
H18 -0.199 2.616 -0.149
H19 0.359 1.484 -1.874
H20 0.116 -0.822 -3.114
H21 1.760 -0.185 -2.969
H22 0.444 -2.312 -1.234
H23 2.027 -2.407 -1.991
H24 3.010 -1.162 -0.232
H25 0.322 -1.677 1.129
H26 1.614 -3.496 2.293
H27 3.093 -3.085 1.285
H28 2.385 1.031 -0.635
H29 1.178 0.813 0.624
H30 -3.020 -0.599 0.053
H31 -4.498 0.793 1.475

Bonds of each atom but hydrogen, with their lengths:
C1: C2 1.386, C15 1.395, H16 1.079
C2: C1 1.386, C3 1.397, H17 1.080
C3: C2 1.397, C4 1.392, H18 1.078
C4: C3 1.392, O5 1.361, C14 1.396
O5: C4 1.361, C6 1.430
C6: O5 1.430, C7 1.518, C13 1.526, H19 1.091
C7: C6 1.518, C8 1.530, H20 1.088, H21 1.091
C8: C7 1.530, C9 1.548, H22 1.090, H23 1.089
C9: C8 1.548, C10 1.500, C13 1.547, H24 1.091
C10: C9 1.500, C11 1.460, O12 1.429, H25 1.087
C11: C10 1.460, O12 1.432, H26 1.082, H27 1.082
O12: C10 1.429, C11 1.432
C13: C6 1.526, C9 1.547, H28 1.091, H29 1.089
C14: C4 1.396, C15 1.385, H30 1.081
C15: C1 1.395, C14 1.385, H31 1.080

Aromatic bonds: C1:C2, C1:C15, C2:C3, C3:C4, C4:C14, C14:C15

SMILES: c1ccc(O[C@@H]2CC[C@H]([C@H]3CO3)C2)cc1


atom x y z
O1 2.613 -2.728 -2.484
C2 2.651 -3.016 -1.314
O3 3.680 -3.695 -0.765
C4 1.621 -2.693 -0.306
C5 0.525 -2.033 -0.679
C6 -0.578 -1.638 0.250
O7 -0.275 -2.133 1.543
C8 -0.754 -0.134 0.254
C9 -1.895 0.451 -0.283
C10 -2.053 1.833 -0.272
C11 -1.062 2.628 0.287
C12 -1.252 4.115 0.358
F13 -1.867 4.477 1.494
F14 -0.088 4.769 0.323
F15 -2.002 4.573 -0.649
C16 0.084 2.054 0.830
C17 0.238 0.676 0.807
H18 4.299 -3.866 -1.485
H19 1.781 -3.008 0.713
H20 0.411 -1.742 -1.717
H21 -1.506 -2.089 -0.121
H22 -0.947 -1.811 2.147
H23 -2.669 -0.173 -0.712
H24 -2.939 2.285 -0.692
H25 0.853 2.682 1.255
H26 1.126 0.219 1.220

Bonds of each atom but hydrogen, with their lengths:
O1: C2 1.206
C2: O1 1.206, O3 1.350, C4 1.477
O3: C2 1.350, H18 0.965
C4: C2 1.477, C5 1.333, H19 1.079
C5: C4 1.333, C6 1.495, H20 1.084
C6: C5 1.495, O7 1.417, C8 1.514, H21 1.096
O7: C6 1.417, H22 0.959
C8: C6 1.514, C9 1.390, C17 1.395
C9: C8 1.390, C10 1.391, H23 1.083
C10: C9 1.391, C11 1.388, H24 1.080
C11: C10 1.388, C12 1.501, C16 1.392
C12: C11 1.501, F13 1.342, F14 1.336, F15 1.337
F13: C12 1.342
F14: C12 1.336
F15: C12 1.337
C16: C11 1.392, C17 1.387, H25 1.080
C17: C8 1.395, C16 1.387, H26 1.081

Double bonds: O1=C2, C4=C5
Aromatic bonds: C8:C9, C8:C17, C9:C10, C10:C11, C11:C16, C16:C17

SMILES: O=C(O)/C=C/[C@@H](O)c1ccc(C(F)(F)F)cc1


atom x y z
N1 0.157 -3.224 -3.800
C2 -0.137 -1.967 -3.403
O3 -0.563 -1.102 -4.140
N4 0.128 -1.823 -2.000
C5 -0.141 -0.655 -1.545
C6 0.066 -0.325 -0.156
C7 -0.219 0.908 0.305
C8 -0.050 1.340 1.663
C9 -0.295 2.540 2.270
C10 0.064 2.379 3.641
C11 0.498 1.100 3.764
O12 0.437 0.451 2.575
H13 0.515 -3.879 -3.133
H14 0.034 -3.476 -4.761
H15 -0.536 0.116 -2.210
H16 0.457 -1.095 0.496
H17 -0.609 1.656 -0.374
H18 -0.681 3.420 1.789
H19 0.008 3.111 4.426
H20 0.869 0.526 4.592

Bonds of each atom but hydrogen, with their lengths:
N1: C2 1.351, H13 1.001, H14 1.001
C2: N1 1.351, O3 1.214, N4 1.435
O3: C2 1.214
N4: C2 1.435, C5 1.282
C5: N4 1.282, C6 1.443, H15 1.092
C6: C5 1.443, C7 1.347, H16 1.082
C7: C6 1.347, C8 1.435, H17 1.083
C8: C7 1.435, C9 1.367, O12 1.364
C9: C8 1.367, C10 1.426, H18 1.075
C10: C9 1.426, C11 1.356, H19 1.075
C11: C10 1.356, O12 1.356, H20 1.074
O12: C8 1.364, C11 1.356

Double bonds: C2=O3, N4=C5, C6=C7
Aromatic bonds: C8:C9, C8:O12, C9:C10, C10:C11, C11:O12

SMILES: NC(=O)/N=C/C=C/c1ccco1


atom x y z
C1 6.272 2.413 0.863
C2 5.667 1.101 1.358
C3 4.451 0.717 0.581
C4 3.224 0.570 1.103
C5 2.058 0.219 0.325
C6 0.820 0.083 0.844
C7 -0.338 -0.257 0.057
C8 -1.578 -0.369 0.577
C9 -2.797 -0.700 -0.153
C10 -4.019 -0.669 0.531
C11 -5.214 -0.966 -0.106
C12 -5.177 -1.301 -1.449
N13 -6.431 -1.617 -2.138
O14 -6.368 -1.919 -3.321
O15 -7.466 -1.559 -1.488
C16 -3.988 -1.349 -2.165
C17 -2.805 -1.050 -1.512
H18 5.568 3.234 0.990
H19 6.522 2.349 -0.196
H20 7.182 2.655 1.409
H21 6.416 0.310 1.271
H22 5.411 1.181 2.415
H23 4.582 0.568 -0.488
H24 3.078 0.721 2.169
H25 2.202 0.064 -0.741
H26 0.672 0.239 1.907
H27 -0.174 -0.415 -1.003
H28 -1.702 -0.188 1.639
H29 -4.029 -0.405 1.580
H30 -6.158 -0.942 0.413
H31 -4.005 -1.619 -3.208
H32 -1.879 -1.094 -2.066

Bonds of each atom but hydrogen, with their lengths:
C1: C2 1.527, H18 1.089, H19 1.090, H20 1.088
C2: C1 1.527, C3 1.493, H21 1.093, H22 1.090
C3: C2 1.493, C4 1.341, H23 1.087
C4: C3 1.341, C5 1.445, H24 1.086
C5: C4 1.445, C6 1.349, H25 1.087
C6: C5 1.349, C7 1.441, H26 1.085
C7: C6 1.441, C8 1.349, H27 1.084
C8: C7 1.349, C9 1.459, H28 1.084
C9: C8 1.459, C10 1.401, C17 1.403
C10: C9 1.401, C11 1.386, H29 1.082
C11: C10 1.386, C12 1.385, H30 1.078
C12: C11 1.385, N13 1.465, C16 1.389
N13: C12 1.465, O14 1.223, O15 1.224
O14: N13 1.223
O15: N13 1.224
C16: C12 1.389, C17 1.384, H31 1.078
C17: C9 1.403, C16 1.384, H32 1.080

Double bonds: C3=C4, C5=C6, C7=C8, N13=O14
Aromatic bonds: C9:C10, C9:C17, C10:C11, C11:C12, C12:C16, C16:C17

SMILES: CC/C=C/C=C/C=C/c1ccc([N+](=O)[O-])cc1


atom x y z
N1 -3.764 -3.881 1.922
C2 -3.051 -3.034 1.580
C3 -2.168 -1.989 1.152
C4 -1.568 -1.151 2.091
C5 -0.714 -0.146 1.663
C6 -0.437 0.040 0.306
C7 0.499 1.100 -0.085
C8 1.063 1.253 -1.288
C9 2.030 2.349 -1.591
O10 3.333 1.847 -1.878
O11 3.882 1.388 -0.622
C12 -1.058 -0.802 -0.625
C13 -1.912 -1.809 -0.210
H14 -1.772 -1.291 3.143
H15 -0.248 0.503 2.392
H16 0.763 1.804 0.697
H17 0.864 0.553 -2.091
H18 2.090 3.065 -0.772
H19 1.761 2.872 -2.510
H20 3.676 0.446 -0.661
H21 -0.882 -0.663 -1.682
H22 -2.389 -2.455 -0.933

Bonds of each atom but hydrogen, with their lengths:
N1: C2 1.159
C2: N1 1.159, C3 1.433
C3: C2 1.433, C4 1.394, C13 1.397
C4: C3 1.394, C5 1.387, H14 1.081
C5: C4 1.387, C6 1.397, H15 1.082
C6: C5 1.397, C7 1.467, C12 1.400
C7: C6 1.467, C8 1.337, H16 1.085
C8: C7 1.337, C9 1.493, H17 1.084
C9: C8 1.493, O10 1.426, H18 1.090, H19 1.091
O10: C9 1.426, O11 1.446
O11: O10 1.446, H20 0.965
C12: C6 1.400, C13 1.384, H21 1.081
C13: C3 1.397, C12 1.384, H22 1.081

Double bond: C7=C8
Triple bond: N1#C2
Aromatic bonds: C3:C4, C3:C13, C4:C5, C5:C6, C6:C12, C12:C13

SMILES: N#Cc1ccc(/C=C/COO)cc1


atom x y z
C1 0.554 1.070 -3.061
C2 -0.484 1.306 -2.254
C3 -1.544 2.306 -2.612
C4 -0.684 0.600 -0.943
C5 -0.718 1.547 0.273
C6 -0.382 0.660 1.488
C7 0.006 -0.719 0.920
N8 1.077 -1.353 1.678
C9 0.641 -1.612 3.040
C10 1.484 -2.605 1.062
C11 0.363 -0.428 -0.536
H12 0.658 1.603 -3.997
H13 1.318 0.348 -2.815
H14 -1.369 2.735 -3.597
H15 -1.576 3.119 -1.884
H16 -2.530 1.838 -2.608
H17 -1.654 0.090 -0.993
H18 -1.676 2.055 0.377
H19 0.045 2.316 0.139
H20 0.470 1.061 2.037
H21 -1.217 0.587 2.183
H22 -0.885 -1.376 0.926
H23 -0.244 -2.270 3.073
H24 1.445 -2.093 3.594
H25 0.392 -0.680 3.541
H26 0.642 -3.308 0.951
H27 2.244 -3.077 1.681
H28 1.912 -2.422 0.079
H29 0.352 -1.312 -1.172
H30 1.362 0.015 -0.570

Bonds of each atom but hydrogen, with their lengths:
C1: C2 1.336, H12 1.082, H13 1.080
C2: C1 1.336, C3 1.501, C4 1.502
C3: C2 1.501, H14 1.089, H15 1.092, H16 1.091
C4: C2 1.502, C5 1.542, C11 1.523, H17 1.097
C5: C4 1.542, C6 1.541, H18 1.089, H19 1.092
C6: C5 1.541, C7 1.541, H20 1.090, H21 1.089
C7: C6 1.541, N8 1.457, C11 1.527, H22 1.107
N8: C7 1.457, C9 1.453, C10 1.453
C9: N8 1.453, H23 1.103, H24 1.088, H25 1.087
C10: N8 1.453, H26 1.102, H27 1.088, H28 1.088
C11: C4 1.523, C7 1.527, H29 1.089, H30 1.093

Double bond: C1=C2

SMILES: C=C(C)[C@@H]1CC[C@H](N(C)C)C1


atom x y z
C1 -3.249 -0.555 -0.226
C2 -2.063 -1.136 -0.407
C3 -0.833 -0.417 -0.864
C4 0.234 -0.307 0.225
N5 0.653 -1.645 0.640
C6 1.437 0.440 -0.278
C7 2.322 1.141 0.713
C8 1.446 1.936 -0.217
H9 -4.106 -1.115 0.118
H10 -3.390 0.499 -0.426
H11 -1.965 -2.199 -0.211
H12 -1.098 0.589 -1.194
H13 -0.387 -0.947 -1.709
H14 -0.194 0.275 1.056
H15 1.436 -1.572 1.278
H16 -0.091 -2.113 1.143
H17 1.928 -0.023 -1.125
H18 3.387 1.147 0.538
H19 2.031 1.100 1.753
H20 1.919 2.479 -1.020
H21 0.579 2.421 0.209

Bonds of each atom but hydrogen, with their lengths:
C1: C2 1.333, H9 1.080, H10 1.082
C2: C1 1.333, C3 1.496, H11 1.085
C3: C2 1.496, C4 1.529, H12 1.091, H13 1.093
C4: C3 1.529, N5 1.462, C6 1.503, H14 1.101
N5: C4 1.462, H15 1.013, H16 1.013
C6: C4 1.503, C7 1.502, C8 1.497, H17 1.083
C7: C6 1.502, C8 1.505, H18 1.079, H19 1.081
C8: C6 1.497, C7 1.505, H20 1.079, H21 1.081

Double bond: C1=C2

SMILES: C=CC[C@@H](N)C1CC1